Vibrations of COc1ccc(/C(O)=C\C(C)=O)cc1, C11H12O3 (calculated, gas phase, harmonic):

Harmonic vibrations (cm^-1): 33, 48, 55, 110, 113, 150, 168, 179, 236, 270, 273, 302, 361, 420, 446, 452, 476, 524, 567, 588, 628, 642, 673, 703, 750, 826, 826, 851, 856, 952, 962, 967, 980, 1029, 1041, 1079, 1126, 1133, 1183, 1193, 1198, 1213, 1253, 1286, 1305, 1338, 1345, 1389, 1441, 1447, 1475, 1481, 1485, 1508, 1517, 1555, 1621, 1662, 1672, 1747, 3026, 3042, 3097, 3112, 3162, 3163, 3177, 3180, 3210, 3216, 3230, 3811
Zero-point energy: 130.9 kcal/mol
Entropy at 298.15 K (vibrations below 60 cm^-1 counted as 60): 489.4 J/(mol K)
Rotational constants (GHz): 1.347, 0.370, 0.309